Bond dissociation enthalpy by substituent (computed, gas phase, 298.15 K, machine-learned potential, ±2 kJ/mol)

substituent	molecule	product	bond dissociation enthalpy (kJ/mol)
tert-butyl	CC(C)(C)c1ncc(N)cn1	CC(C)(C)c1n[c]c(N)cn1 + [H]	438.8
isopropyl	CC(C)c1ncc(N)cn1	CC(C)c1n[c]c(N)cn1 + [H]	439.6
vinyl	C=Cc1ncc(N)cn1	C=Cc1n[c]c(N)cn1 + [H]	439.6
methyl	Cc1ncc(N)cn1	Cc1n[c]c(N)cn1 + [H]	439.8
phenyl	Nc1cnc(-c2ccccc2)nc1	Nc1[c]nc(-c2ccccc2)nc1 + [H]	439.8
ethyl	CCc1ncc(N)cn1	CCc1n[c]c(N)cn1 + [H]	440.1
aminomethyl	NCc1ncc(N)cn1	NCc1n[c]c(N)cn1 + [H]	440.8
carbamoyl	NC(=O)c1ncc(N)cn1	NC(=O)c1n[c]c(N)cn1 + [H]	441.3
benzyl	Nc1cnc(Cc2ccccc2)nc1	Nc1[c]nc(Cc2ccccc2)nc1 + [H]	441.5
formyl	Nc1cnc(C=O)nc1	Nc1[c]nc(C=O)nc1 + [H]	441.9
methoxy	COc1ncc(N)cn1	COc1n[c]c(N)cn1 + [H]	442.3
H	Nc1cncnc1	Nc1[c]ncnc1 + [H]	442.3
ethynyl	C#Cc1ncc(N)cn1	C#Cc1n[c]c(N)cn1 + [H]	442.6
hydroxymethyl	Nc1cnc(CO)nc1	Nc1[c]nc(CO)nc1 + [H]	443.2
carboxy	Nc1cnc(C(=O)O)nc1	Nc1[c]nc(C(=O)O)nc1 + [H]	444.2
bromo	Nc1cnc(Br)nc1	Nc1[c]nc(Br)nc1 + [H]	446.3
chloro	Nc1cnc(Cl)nc1	Nc1[c]nc(Cl)nc1 + [H]	446.4
trifluoromethyl	Nc1cnc(C(F)(F)F)nc1	Nc1[c]nc(C(F)(F)F)nc1 + [H]	446.7
methylsulfonyl	CS(=O)(=O)c1ncc(N)cn1	CS(=O)(=O)c1n[c]c(N)cn1 + [H]	447.0
acetoxy	CC(=O)Oc1ncc(N)cn1	CC(=O)Oc1n[c]c(N)cn1 + [H]	447.4